Computed positions (bohr) and forces (hartree/bohr, ±0.00018), distorted molecules. Atoms in the order of the SMILES, hydrogens last

## COCC(=O)NCOC(F)(F)F

Energy above the relaxed shape: 0.0109 hartree

20
positions, forces
C 5.076 0.738 -3.712 -0.0005 0.0001 0.0003
O 3.258 0.480 -1.774 0.0002 0.0005 -0.0003
C 2.176 2.818 -1.122 0.0009 0.0029 -0.0010
C 0.113 2.480 0.829 0.0105 -0.0236 -0.0070
O -1.034 4.285 1.653 -0.0003 -0.0120 0.0022
N -0.220 -0.063 1.494 -0.0782 0.1077 0.0681
C -2.337 -0.569 3.188 0.0166 -0.0132 -0.0161
O -4.626 -1.144 1.813 0.0015 0.0016 0.0014
C -4.894 -3.568 1.169 0.0004 -0.0011 -0.0003
F -6.900 -3.799 -0.289 -0.0002 0.0003 0.0001
F -2.883 -4.474 -0.092 -0.0004 0.0001 0.0002
F -5.196 -5.080 3.177 0.0001 0.0003 -0.0001
H 4.216 1.509 -5.423 0.0001 0.0001 -0.0002
H 5.817 -1.133 -4.104 0.0000 -0.0001 0.0001
H 6.616 1.976 -3.117 0.0002 0.0001 0.0000
H 1.322 3.732 -2.770 0.0001 0.0002 -0.0002
H 3.585 4.110 -0.335 0.0003 0.0001 -0.0002
H 0.661 -1.315 0.652 0.0457 -0.0661 -0.0447
H -2.808 1.079 4.306 0.0046 0.0017 -0.0038
H -1.859 -2.168 4.384 -0.0016 0.0003 0.0014

## O=C1N[C@H](CCl)[C@@H]1S

Energy above the relaxed shape: 0.1357 hartree

14
positions, forces
O 0.814 4.170 3.108 0.0003 -0.0880 -0.0650
C 0.851 2.329 1.450 0.0074 0.1028 0.0913
N -0.090 2.251 -0.823 -0.0406 0.0729 -0.0828
C 0.653 -0.118 -1.754 -0.1899 -0.0230 0.2581
C -1.722 -1.971 -1.636 0.0006 0.1663 -0.0588
Cl -3.403 -1.066 -4.723 0.0074 -0.0063 0.0099
C 1.914 -0.258 1.355 0.0174 -0.0074 -0.0538
S 0.729 -2.392 3.529 -0.0263 0.0313 0.0549
H -1.190 3.613 -1.851 0.0266 -0.0259 0.0271
H 1.752 -0.543 -2.964 0.1463 -0.0379 -0.1691
H -3.300 -1.717 -0.504 -0.0114 0.0134 0.0373
H -1.333 -3.663 -1.924 0.0389 -0.1553 -0.0216
H 3.929 -0.389 1.083 0.0078 0.0041 0.0065
H -0.096 -0.219 5.296 0.0155 -0.0470 -0.0339

## CP(C)C[C@](O)(C#N)c1ccc([N+](=O)[O-])cc1

Energy above the relaxed shape: 0.0724 hartree

30
positions, forces
C 2.790 -4.774 -5.257 -0.0004 0.0000 -0.0003
P 3.473 -4.301 -1.898 0.0001 0.0001 0.0004
C 1.885 -7.070 -0.563 -0.0004 0.0002 0.0002
C 1.117 -1.784 -1.248 -0.0001 0.0002 -0.0004
C 1.740 -0.248 1.145 0.0005 0.0000 0.0000
O 4.190 0.777 0.993 -0.0004 0.0005 0.0001
C 1.558 -1.932 3.386 0.0000 -0.0003 0.0005
N 1.406 -3.315 5.072 0.0000 0.0003 -0.0003
C -0.129 1.914 1.417 0.0026 0.0015 -0.0015
C 0.507 4.299 0.506 0.0034 0.0009 -0.0016
C -1.239 6.256 0.610 0.0154 -0.0184 -0.0006
C -3.604 5.775 1.623 0.0572 -0.0029 -0.0197
N -5.041 7.934 1.555 -0.2214 -0.1647 0.1220
O -7.547 7.351 2.584 0.0799 0.0061 -0.0296
O -4.801 9.908 0.945 0.0724 0.1752 -0.0721
C -4.280 3.422 2.551 -0.0081 -0.0037 0.0042
C -2.516 1.486 2.445 -0.0022 0.0046 -0.0006
H 3.813 -6.431 -5.923 0.0001 0.0001 0.0000
H 0.775 -5.058 -5.593 0.0003 0.0001 0.0000
H 3.436 -3.146 -6.338 0.0000 -0.0002 0.0001
H 1.845 -6.942 1.489 0.0001 0.0000 -0.0002
H 2.949 -8.754 -1.082 0.0002 -0.0002 0.0000
H -0.042 -7.251 -1.274 0.0001 0.0000 0.0000
H -0.798 -2.543 -1.132 -0.0003 -0.0002 0.0001
H 1.182 -0.447 -2.819 0.0000 0.0000 0.0000
H 5.301 -0.560 0.432 0.0003 -0.0003 -0.0001
H 2.369 4.621 -0.258 0.0006 -0.0007 0.0000
H -0.793 8.123 -0.074 0.0007 0.0005 -0.0003
H -6.136 3.140 3.340 0.0004 0.0009 -0.0003
H -2.997 -0.354 3.194 -0.0007 0.0003 0.0001